Enthalpies of homolysis of O=C1CCC1, calculated (gas phase, 298.15 K, ±0.017 eV)

{"bond": "C-H", "radicals_formed": "O=C1[CH]CC1 + hydrogen atom, [H]", "enthalpy_of_homolysis_ev": 4.054}
{"bond": "C-H", "radicals_formed": "O=C1C[CH]C1 + hydrogen atom, [H]", "enthalpy_of_homolysis_ev": 4.370}